## Bonds broken and formed (computed, gas phase, 298.15 K, bond dissociation enthalpies in kJ/mol, ±2 kJ/mol)

C#CCCC(O)CN + C -> CO + C#CCCCCN: ΔH 52.0 kJ/mol
  broken: O-C in C#CCCC(O)CN 413.6, C-H in C 438.0
  formed: O-C in CO 384.1, C-H in C#CCCCCN 415.5

CCCNC(=O)NCCl + BrBr -> Br + CC(Br)CNC(=O)NCCl: ΔH -57.8 kJ/mol
  broken: H-C in CCCNC(=O)NCCl 415.6, Br-Br in BrBr 192.5
  formed: H-Br in Br 364.7, C-Br in CC(Br)CNC(=O)NCCl 301.2

CC#CCC(=O)NCOC(C)=O + N -> CC(N)=O + CC#CCC(=O)NCO: ΔH 10.8 kJ/mol
  broken: C-O in CC#CCC(=O)NCOC(C)=O 422.5, N-H in N 448.6
  formed: C-N in CC(N)=O 410.2, O-H in CC#CCC(=O)NCO 450.1